Calculated electron affinities of radicals (gas phase, 298.15 K, ±0.02 eV)

| radical | anion | electron affinity (eV) |
| --- | --- | --- |
| C#CC1(C)[N]CCC1N | C#CC1(C)[N-]CCC1N | 1.152 |
| C#CC1(C)NCCC1[NH] | C#CC1(C)NCCC1[NH-] | 1.312 |
| C#CCC([CH]C#N)CC=O | C#CCC([CH-]C#N)CC=O | 1.848 |
| C#Cc1cccc(S(=O)(=O)N[CH]C(=O)OC)c1 | C#Cc1cccc(S(=O)(=O)N[CH-]C(=O)OC)c1 | 2.180 |
| CC(C)c1cc(Cc2ccccc2)cc(C[O])n1 | CC(C)c1cc(Cc2ccccc2)cc(C[O-])n1 | 2.224 |
| COC(=O)[CH]NS(=O)(=O)c1cccc(SC)c1 | COC(=O)[CH-]NS(=O)(=O)c1cccc(SC)c1 | 2.299 |
| C#CCC([CH]C=O)CC#N | C#CCC([CH-]C=O)CC#N | 2.519 |
| C=CCN=C[CH]C(=O)O | C=CCN=C[CH-]C(=O)O | 2.617 |
| [C]#CC1(C)NCCC1N | [C-]#CC1(C)NCCC1N | 3.210 |
| [C]#CCC(CC#N)CC=O | [C-]#CCC(CC#N)CC=O | 3.487 |
| COC(=O)C[N]S(=O)(=O)c1cccc(SC)c1 | COC(=O)C[N-]S(=O)(=O)c1cccc(SC)c1 | 3.552 |
| C#Cc1cccc(S(=O)(=O)[N]CC(=O)OC)c1 | C#Cc1cccc(S(=O)(=O)[N-]CC(=O)OC)c1 | 3.552 |
| C=CCN=CCC([O])=O | C=CCN=CCC(=O)[O-] | 3.714 |
| [C]#Cc1cccc(S(=O)(=O)NCC(=O)OC)c1 | [C-]#Cc1cccc(S(=O)(=O)NCC(=O)OC)c1 | 3.730 |
| [C]#Cc1nc(C(=O)OC)cs1 | [C-]#Cc1nc(C(=O)OC)cs1 | 3.778 |